Electron affinities of radicals (computed, isolated molecules, 298.15 K, from a machine-learned potential, ±0.7 kcal/mol)

| radical | anion | electron affinity (kcal/mol) |
| --- | --- | --- |
| CP(C)c1ccc(CC[O])cc1 | CP(C)c1ccc(CC[O-])cc1 | 50.2 |
| CP(C)c1ccc(Cc2ccc3c(c2)[N]N=N3)c2ccccc12 | CP(C)c1ccc(Cc2ccc3nn[n-]c3c2)c2ccccc12 | 82.3 |